Computed bond lengths and angles (gas phase, atoms numbered as in the SMILES, hydrogens last)

CC(=O)c1ccc2ccc(CO)cc2n1:

bond: length (Å)
- C1-C2: 1.501
- C2=O3: 1.214
- C2-C4: 1.504
- C4:C5: 1.415
- C5:C6: 1.367
- C6:C7: 1.413
- C7:C8: 1.417
- C8:C9: 1.368
- C9:C10: 1.420
- C10-C11: 1.503
- C11-O12: 1.420
- C10:C13: 1.371
- C13:C14: 1.417
- C14:N15: 1.361
- N15:C4: 1.317
- C14:C7: 1.416

angle: value (degrees)
- C1-C2-O3: 122.7
- C1-C2-C4: 117.7
- O3-C2-C4: 119.6
- C2-C4-C5: 118.8
- C2-C4-N15: 117.0
- C5-C4-N15: 124.1
- C4-C5-C6: 118.5
- C5-C6-C7: 119.3
- C6-C7-C8: 123.2
- C6-C7-C14: 117.8
- C8-C7-C14: 119.0
- C7-C8-C9: 120.4
- C8-C9-C10: 120.8
- C9-C10-C11: 119.2

CC(=O)c1ccc2ccc(CO)nc2c1:

bond: length (Å)
- C1-C2: 1.507
- C2=O3: 1.214
- C2-C4: 1.496
- C4:C5: 1.417
- C5:C6: 1.368
- C6:C7: 1.416
- C7:C8: 1.417
- C8:C9: 1.365
- C9:C10: 1.419
- C10-C11: 1.508
- C11-O12: 1.400
- C10:N13: 1.309
- N13:C14: 1.366
- C14:C15: 1.412
- C15:C4: 1.376
- C14:C7: 1.412

angle: value (degrees)
- C1-C2-O3: 121.2
- C1-C2-C4: 118.7
- O3-C2-C4: 120.2
- C2-C4-C5: 118.1
- C2-C4-C15: 121.9
- C5-C4-C15: 120.0
- C4-C5-C6: 120.4
- C5-C6-C7: 120.5
- C6-C7-C8: 123.1
- C6-C7-C14: 119.3
- C8-C7-C14: 117.6
- C7-C8-C9: 119.3
- C8-C9-C10: 119.0
- C9-C10-C11: 120.2

CC(=O)c1ccc2ccc(Cl)nc2c1:

bond: length (Å)
- C1-C2: 1.506
- C2=O3: 1.214
- C2-C4: 1.497
- C4:C5: 1.417
- C5:C6: 1.368
- C6:C7: 1.416
- C7:C8: 1.416
- C8:C9: 1.366
- C9:C10: 1.417
- C10-Cl11: 1.733
- C10:N12: 1.297
- N12:C13: 1.367
- C13:C14: 1.413
- C14:C4: 1.376
- C13:C7: 1.413

angle: value (degrees)
- C1-C2-O3: 121.3
- C1-C2-C4: 118.7
- O3-C2-C4: 120.1
- C2-C4-C5: 118.0
- C2-C4-C14: 121.9
- C5-C4-C14: 120.1
- C4-C5-C6: 120.5
- C5-C6-C7: 120.4
- C6-C7-C8: 123.2
- C6-C7-C13: 119.3
- C8-C7-C13: 117.6
- C7-C8-C9: 119.5
- C8-C9-C10: 117.7
- C9-C10-Cl11: 117.2